Electron affinities of radicals (calculated, gas phase, 298.15 K, ±2 kJ/mol)

radical	anion	electron affinity (kJ/mol)
[CH2]C(=O)N1CCOC(Cl)C1	[CH2-]C(=O)N1CCOC(Cl)C1	183.9